# Isomers, calculated (gas phase, 298.15 K)

## C5H7NO3 (±0.19 kcal/mol)

| isomer | ΔH relative to the lowest isomer listed (kcal/mol) |
| --- | --- |
| O=C1N[C@H](O)[C@H]1[C@H]1CO1 | 2.8 |
| O=C1N[C@H](O)[C@H]1[C@@H]1CO1 | 2.0 |
| O=C1N[C@H](O)[C@@H]1[C@@H]1CO1 | 1.3 |
| O=C1N[C@H](O)[C@@H]1[C@H]1CO1 | 0.0 |

## C19H24N2O3 (±0.3 kcal/mol)

| isomer | ΔH relative to the lowest isomer listed (kcal/mol) |
| --- | --- |
| CC(=O)N[C@]1(CCc2ccccc2)CCC[C@H](O)c2oncc2C1 | 1.3 |
| CC(=O)N[C@]1(CCc2ccccc2)CCC[C@@H](O)c2oncc2C1 | 0.0 |

## C8H14O (±0.19 kcal/mol)

| isomer | ΔH relative to the lowest isomer listed (kcal/mol) |
| --- | --- |
| C=C[C@H]1CC[C@H]1COC | 1.3 |
| C=C[C@H]1CC[C@@H]1COC | 0.0 |

## C11H19N3OS (±0.3 kcal/mol)

| isomer | ΔH relative to the lowest isomer listed (kcal/mol) |
| --- | --- |
| CN(O)[C@H]1CC[C@H](N(C)c2cc[nH]c2)CS1 | 1.0 |
| CN(O)[C@H]1CC[C@@H](N(C)c2cc[nH]c2)CS1 | 0.0 |

## C11H11N (±0.2 kcal/mol)

| isomer | ΔH relative to the lowest isomer listed (kcal/mol) |
| --- | --- |
| CC#C/C=C\c1cccc(N)c1 | 0.4 |
| CC#C/C=C/c1cccc(N)c1 | 0.0 |

## C10H11NO2 (±0.6 kcal/mol)

| isomer | ΔH relative to the lowest isomer listed (kcal/mol) |
| --- | --- |
| C=C[C@H](COc1ccccc1)N=O | 71.0 |
| C#CCCC(=N)OCc1ccco1 | 57.2 |
| C#CCCOC(=N)Cc1ccco1 | 55.4 |
| C#CCCN(C=O)Cc1ccco1 | 48.8 |
| N=C(CC=O)OCc1ccccc1 | 8.9 |
| O=CCN(C=O)Cc1ccccc1 | 0.0 |

## C10H16O3 (±0.6 kcal/mol)

| isomer | ΔH relative to the lowest isomer listed (kcal/mol) |
| --- | --- |
| CC(C)C[C@H](O)[C@@H](O)c1ccco1 | 31.5 |
| COC(=O)/C=C/C(=O)CC(C)(C)C | 21.9 |
| CC(=O)OCC(=O)/C=C/CC(C)C | 20.9 |
| CC(C)(C)CC(=O)/C=C/CC(=O)O | 11.4 |
| CC(=O)C[C@H]1C(=O)OC[C@@H]1C(C)C | 5.2 |
| O=C(O)[C@H]1C[C@H]2CCCC[C@@H]2CO1 | 0.0 |

## C3H3FN4O2 (±0.5 kcal/mol)

| isomer | ΔH relative to the lowest isomer listed (kcal/mol) |
| --- | --- |
| O=C[C@H](F)Nc1nnon1 | 65.9 |
| NC(=O)Nc1nc(F)no1 | 0.0 |